Binding of pairs of molecules (computed, gas phase, best geometry found, against the relaxed molecules far apart, machine-learned potential, ±0.1 kcal/mol)

{"pair": "pyrrole, c1cc[nH]c1 with carbon disulfide, S=C=S", "interaction_energy_kcal_per_mol": -3.2}
{"pair": "CC(C)(C)CCl with methanethiol, CS", "interaction_energy_kcal_per_mol": -3.4}
{"pair": "C#CC=C=CC with bromomethane, CBr", "interaction_energy_kcal_per_mol": -3.8}
{"pair": "C/N=C(/C)Cl with acetaldehyde, CC=O", "interaction_energy_kcal_per_mol": -3.9}
{"pair": "C/C(O)=C/C#N with ethylene, C=C", "interaction_energy_kcal_per_mol": -4.5}
{"pair": "C[C@@H](N)CF with benzonitrile, N#Cc1ccccc1", "interaction_energy_kcal_per_mol": -4.8}
{"pair": "C=C=CCCl with toluene, Cc1ccccc1", "interaction_energy_kcal_per_mol": -5.0}
{"pair": "CC(C)[C@@H](C)Br with N-methylacetamide, CNC(C)=O", "interaction_energy_kcal_per_mol": -5.2}
{"pair": "N#CC[N+](=O)[O-] with ethylene oxide, C1CO1", "interaction_energy_kcal_per_mol": -7.9}
{"pair": "acetate, CC(=O)[O-] with naphthalene, c1ccc2ccccc2c1", "interaction_energy_kcal_per_mol": -14.1}
{"pair": "fluoride, [F-] with ethylene oxide, C1CO1", "interaction_energy_kcal_per_mol": -14.5}
{"pair": "methoxide, C[O-] with thiophene, c1ccsc1", "interaction_energy_kcal_per_mol": -17.2}

13
c1cc[nH]c1 and S=C=S, interaction energy -3.2 kcal/mol
C -0.9099 0.3396 -1.3381
C -0.5176 -1.0267 -1.3332
C 0.6716 -1.1081 -0.6501
N 1.0099 0.1551 -0.2495
C 0.0530 1.0437 -0.6573
H -1.7923 0.7586 -1.7883
H -1.0426 -1.8526 -1.7795
H 1.2968 -1.9512 -0.4189
H 1.8112 0.3899 0.3046
H 0.1356 2.0910 -0.4301
S -1.3760 -0.5395 2.2776
C -0.2440 0.3838 2.7851
S 0.9041 1.3164 3.2776

23
CC(C)(C)CCl and CS, interaction energy -3.4 kcal/mol
C -1.4887 0.4122 0.5356
C -0.9393 0.0386 -0.8373
C -0.4982 1.3067 -1.5705
C -2.0050 -0.6844 -1.6534
C 0.3119 -0.8227 -0.7060
Cl 0.0383 -2.3598 0.1792
H -1.7947 -0.4737 1.0901
H -2.3576 1.0613 0.4239
H -0.7402 0.9462 1.1228
H 0.2706 1.8353 -1.0053
H -1.3476 1.9777 -1.6999
H -0.1001 1.0719 -2.5592
H -2.3322 -1.5944 -1.1526
H -1.6242 -0.9550 -2.6397
H -2.8733 -0.0395 -1.7912
H 0.6879 -1.1082 -1.6859
H 1.0886 -0.2912 -0.1607
C 2.5275 -0.5390 2.4006
S 2.0843 1.1990 2.1503
H 3.2034 -0.8864 1.6249
H 1.6012 -1.1034 2.3306
H 2.9660 -0.6904 3.3817
H 3.3214 1.6993 2.2222

17
C#CC=C=CC and CBr, interaction energy -3.8 kcal/mol
C -2.8683 1.0814 0.9259
C -1.7157 1.1072 1.2845
C -0.3627 1.1567 1.7409
C 0.6405 0.6428 1.0603
C 1.6280 0.1234 0.3838
C 2.0909 -1.2986 0.5196
H -3.8811 1.0601 0.6088
H -0.1749 1.6472 2.6884
H 2.1336 0.7491 -0.3441
H 3.1474 -1.3322 0.7834
H 1.9705 -1.8180 -0.4311
H 1.5225 -1.8231 1.2834
C -0.9813 -0.2217 -1.9956
Br 0.5847 -0.6030 -3.0739
H -0.9729 -0.8981 -1.1508
H -1.8504 -0.3782 -2.6219
H -0.9109 0.8049 -1.6618